# Calculated conformers (isolated molecules, atoms numbered as in the SMILES, hydrogens last, ±0.004 eV)

## CC(=O)OCNC(=O)[C@@H](C)CS(C)(=O)=O

conformer  shape                                                                                                                       ΔE (eV)
1          C1-C2-O4-C5 -178°; C2-O4-C5-N6 -178°; O4-C5-N6-C7 -81°; C5-N6-C7-O8 -4°; N6-C7-C9-C10 129°                                  0.000
2          C1-C2-O4-C5 179°; C2-O4-C5-N6 69°; O4-C5-N6-C7 101°; C5-N6-C7-O8 -2°; N6-C7-C9-C10 103°                                     0.003
3          C1-C2-O4-C5 180°; C2-O4-C5-N6 69°; O4-C5-N6-C7 105°; C5-N6-C7-O8 -9°; N6-C7-C9-C10 135°                                     0.025
4          C1-C2-O4-C5 -178°; C2-O4-C5-N6 -69°; O4-C5-N6-C7 -92°; C5-N6-C7-O8 -5°; N6-C7-C9-C10 74°                                    0.030
5          C1-C2-O4-C5 -180°; C2-O4-C5-N6 178°; O4-C5-N6-C7 -84°; C5-N6-C7-O8 -9°; N6-C7-C9-C10 166°; hydrogen bond N6-H···O14 1.99 Å  0.068

## CC(=O)OCNC(=O)[C@@H](CO)CN(C)C

conformer  shape                                                                                                                                                        ΔE (eV)
1          C1-C2-O4-C5 -179°; C2-O4-C5-N6 70°; O4-C5-N6-C7 98°; C5-N6-C7-O8 2°; N6-C7-C9-C10 -166°; hydrogen bond N6-H···N13 1.95 Å; hydrogen bond O11-H···O8 2.18 Å    0.000
2          C1-C2-O4-C5 179°; C2-O4-C5-N6 -71°; O4-C5-N6-C7 -97°; C5-N6-C7-O8 -2°; N6-C7-C9-C10 -11°; hydrogen bond N6-H···O11 2.05 Å; hydrogen bond O11-H···N13 1.94 Å  0.074
3          C1-C2-O4-C5 -180°; C2-O4-C5-N6 -70°; O4-C5-N6-C7 -96°; C5-N6-C7-O8 -4°; N6-C7-C9-C10 -85°; hydrogen bond N6-H···N13 1.99 Å                                   0.204
4          C1-C2-O4-C5 -173°; C2-O4-C5-N6 63°; O4-C5-N6-C7 72°; C5-N6-C7-O8 21°; N6-C7-C9-C10 65°                                                                       0.210
5          C1-C2-O4-C5 177°; C2-O4-C5-N6 180°; O4-C5-N6-C7 85°; C5-N6-C7-O8 6°; N6-C7-C9-C10 -31°; hydrogen bond N6-H···O11 1.97 Å                                      0.294

## CC(=O)OCNC(=O)[C@@H](S)CN(C)C

conformer  shape                                                                                                                       ΔE (eV)
1          C1-C2-O4-C5 178°; C2-O4-C5-N6 -68°; O4-C5-N6-C7 -84°; C5-N6-C7-O8 -6°; N6-C7-C9-S10 -168°; hydrogen bond N6-H···N12 1.95 Å  0.000
2          C1-C2-O4-C5 -179°; C2-O4-C5-N6 69°; O4-C5-N6-C7 92°; C5-N6-C7-O8 5°; N6-C7-C9-S10 -156°; hydrogen bond N6-H···N12 1.92 Å    0.026
3          C1-C2-O4-C5 -179°; C2-O4-C5-N6 70°; O4-C5-N6-C7 89°; C5-N6-C7-O8 6°; N6-C7-C9-S10 -28°                                      0.075
4          C1-C2-O4-C5 -179°; C2-O4-C5-N6 67°; O4-C5-N6-C7 82°; C5-N6-C7-O8 14°; N6-C7-C9-S10 97°                                      0.125
5          C1-C2-O4-C5 -179°; C2-O4-C5-N6 68°; O4-C5-N6-C7 83°; C5-N6-C7-O8 13°; N6-C7-C9-S10 91°                                      0.178

## CC(C)(C)[C@@H](CC(F)(F)F)C(=O)NCCO

conformer  shape                                                                                                                              ΔE (eV)
1          C1-C2-C5-C6 -49°; C2-C5-C6-C7 -159°; C5-C6-C7-F8 -58°; C2-C5-C11-O12 -72°; C5-C11-N13-C14 -176°; hydrogen bond O16-H···O12 1.87 Å  0.000
2          C1-C2-C5-C6 -170°; C2-C5-C6-C7 -159°; C5-C6-C7-F8 -58°; C2-C5-C11-O12 -71°; C5-C11-N13-C14 171°                                    0.018
3          C1-C2-C5-C6 -50°; C2-C5-C6-C7 -160°; C5-C6-C7-F8 -59°; C2-C5-C11-O12 -72°; C5-C11-N13-C14 178°                                     0.044
4          C1-C2-C5-C6 71°; C2-C5-C6-C7 -157°; C5-C6-C7-F8 63°; C2-C5-C11-O12 -73°; C5-C11-N13-C14 179°                                       0.096

## CC(C)(C)CNC(=O)[C@@H](O)CCO

conformer  shape                                                                                                                                                        ΔE (eV)
1          C1-C2-C5-N6 63°; C2-C5-N6-C7 105°; C5-N6-C7-O8 0°; N6-C7-C9-O10 10°; C7-C9-O10-H27 87°; hydrogen bond N6-H···O10 2.12 Å; hydrogen bond O10-H···O13 1.92 Å    0.000
2          C1-C2-C5-N6 -179°; C2-C5-N6-C7 102°; C5-N6-C7-O8 1°; N6-C7-C9-O10 -2°; C7-C9-O10-H27 162°; hydrogen bond O10-H···O13 1.93 Å                                  0.016
3          C1-C2-C5-N6 60°; C2-C5-N6-C7 103°; C5-N6-C7-O8 0°; N6-C7-C9-O10 -175°; C7-C9-O10-H27 -6°; hydrogen bond N6-H···O13 1.91 Å; hydrogen bond O10-H···O8 1.91 Å   0.058
4          C1-C2-C5-N6 -61°; C2-C5-N6-C7 -102°; C5-N6-C7-O8 2°; N6-C7-C9-O10 161°; C7-C9-O10-H27 15°; hydrogen bond N6-H···O13 2.16 Å; hydrogen bond O10-H···O8 1.98 Å  0.079
5          C1-C2-C5-N6 60°; C2-C5-N6-C7 101°; C5-N6-C7-O8 0°; N6-C7-C9-O10 167°; C7-C9-O10-H27 12°; hydrogen bond O10-H···O8 1.98 Å                                     0.118

## CC(C)C[C@@H](C(=O)NCN(C)C)N(C)C

conformer  shape                                                                                         ΔE (eV)
1          C1-C2-C4-C5 74°; C2-C4-C5-C6 83°; C4-C5-C6-O7 -21°; C5-C6-N8-C9 180°; C6-N8-C9-N10 104°       0.000
2          C1-C2-C4-C5 -62°; C2-C4-C5-C6 104°; C4-C5-C6-O7 -20°; C5-C6-N8-C9 175°; C6-N8-C9-N10 -106°    0.056
3          C1-C2-C4-C5 -62°; C2-C4-C5-C6 101°; C4-C5-C6-O7 -12°; C5-C6-N8-C9 -168°; C6-N8-C9-N10 85°     0.086
4          C1-C2-C4-C5 -56°; C2-C4-C5-C6 -179°; C4-C5-C6-O7 180°; C5-C6-N8-C9 -177°; C6-N8-C9-N10 -101°  0.131